Computed bonds broken and formed (isolated molecules, 298.15 K, bond dissociation enthalpies in kJ/mol, from a machine-learned potential, ±2 kJ/mol)

C#Cc1nc(C)cs1 + chloromethane (CCl) -> Cc1csc(C)n1 + chloroacetylene (C#CCl); broken C-C in C#Cc1nc(C)cs1 572, C-Cl in chloromethane (CCl) 350; formed C-C in Cc1csc(C)n1 436, C-Cl in chloroacetylene (C#CCl) 459; ΔH 922 - 895 = 27 kJ/mol